# Isomers, computed (gas phase, 298.15 K, machine-learned potential, ±0.2 kcal/mol)

## C8H18NP

| isomer | ΔH relative to the lowest isomer listed (kcal/mol) |
| --- | --- |
| CN(C)[C@@H]1C[C@@H](P(C)C)C1 | 0.0 |
| CN(C)[C@@H]1C[C@H](P(C)C)C1 | 0.1 |

## C10H14N2

| isomer | ΔH relative to the lowest isomer listed (kcal/mol) |
| --- | --- |
| NCC/C=C/c1ccc(N)cc1 | 0.0 |
| NCC/C=C\c1ccc(N)cc1 | 2.1 |

## C10H16F7NO4SSi

| isomer | ΔH relative to the lowest isomer listed (kcal/mol) |
| --- | --- |
| C[Si](C)(CC(F)(F)F)NC[C@]1(CO)S[C@@H](OC(F)(F)F)O[C@@]1(O)F | 1.3 |
| C[Si](C)(CC(F)(F)F)NC[C@]1(CO)S[C@@H](OC(F)(F)F)O[C@]1(O)F | 1.7 |
| C[Si](C)(CC(F)(F)F)NC[C@]1(CO)S[C@H](OC(F)(F)F)O[C@]1(O)F | 2.4 |
| C[Si](C)(CC(F)(F)F)NC[C@]1(CO)S[C@H](OC(F)(F)F)O[C@@]1(O)F | 0.0 |

## C8H15NO3

| isomer | ΔH relative to the lowest isomer listed (kcal/mol) |
| --- | --- |
| CO[C@H]1[C@@H](C(C)=O)CCN1CO | 2.5 |
| CO[C@H]1[C@H](C(C)=O)CCN1CO | 0.0 |

## C12H13Cl2N4O2P

| isomer | ΔH relative to the lowest isomer listed (kcal/mol) |
| --- | --- |
| C[P@](CCl)c1nc(C(N)=O)c2cc(C[C@@H](O)Cl)ncc2n1 | 0.0 |
| C[P@](CCl)c1nc(C(N)=O)c2cc(C[C@H](O)Cl)ncc2n1 | 0.4 |

## C9H14O2

| isomer | ΔH relative to the lowest isomer listed (kcal/mol) |
| --- | --- |
| CC[C@H]1COC(=O)[C@H]1C1CC1 | 1.0 |
| CC[C@H]1COC(=O)[C@@H]1C1CC1 | 0.0 |

## C6H8OS

| isomer | ΔH relative to the lowest isomer listed (kcal/mol) |
| --- | --- |
| C#CCCSC(C)=O | 0.5 |
| CC#CCC(=O)SC | 0.0 |
| CC#CCOC(C)=S | 12.7 |
| C#CCCC(=O)SC | 1.4 |

## C8H16O2S

| isomer | ΔH relative to the lowest isomer listed (kcal/mol) |
| --- | --- |
| CCOC[C@H]1CC[C@@H](SC)O1 | 0.4 |
| CCOC[C@H]1CC[C@H](SC)O1 | 0.0 |